## Calculated electron affinities of radicals (gas phase, 298.15 K, machine-learned potential, ±2 kJ/mol)

radical: anion; electron affinity (kJ/mol)
- [CH2]C(=O)NCC(C)c1ccccc1: [CH2-]C(=O)NCC(C)c1ccccc1; 163.5
- [CH2]C(=O)NCC(C)[N+](=O)[O-]: [CH2-]C(=O)NCC(C)[N+](=O)[O-]; 181.9
- CC(=O)[N]CC(C)c1ccccc1: CC(=O)[N-]CC(C)c1ccccc1; 272.2
- CC(=O)[N]CC(C)[N+](=O)[O-]: CC(=O)[N-]CC(C)[N+](=O)[O-]; 308.0